Isomers (calculated, isolated molecules, 298.15 K):

C14H16O3 (±3 kJ/mol):

| isomer | relative enthalpy (kJ/mol) |
| --- | --- |
| C#CCC[C@@H](OC(C)=O)c1ccc(OC)cc1 | 220.8 |
| CC(=O)CC(=O)CCC(=O)c1ccc(C)cc1 | 32.0 |
| COC(=O)c1cccc2c1[C@@H](C(C)=O)CCC2 | 0.0 |

C7H14N2O (±0.8 kJ/mol):

| isomer | relative enthalpy (kJ/mol) |
| --- | --- |
| C[C@@H]1CCC[C@@H](C(N)=O)N1 | 2.1 |
| C[C@@H]1CCC[C@H](C(N)=O)N1 | 0.0 |

C10H15NO3S (±1 kJ/mol):

| isomer | relative enthalpy (kJ/mol) |
| --- | --- |
| O=S(=O)(c1cc[nH]c1)[C@@H]1CCC[C@@H]1CO | 8.8 |
| O=S(=O)(c1cc[nH]c1)[C@@H]1CCC[C@H]1CO | 0.0 |

C16H24N4OS (±1.3 kJ/mol):

| isomer | relative enthalpy (kJ/mol) |
| --- | --- |
| O=C(Nc1cnccn1)[C@@H]1CSCC[C@H]2CCCNCC[C@@H]21 | 9.0 |
| O=C(Nc1cnccn1)[C@@H]1CSCC[C@H]2CCCNCC[C@H]21 | 5.2 |
| O=C(Nc1cnccn1)[C@@H]1CSCC[C@@H]2CCCNCC[C@@H]21 | 4.8 |
| O=C(Nc1cnccn1)[C@@H]1CSCC[C@@H]2CCCNCC[C@H]21 | 0.0 |

C13H21NOS2 (±1.1 kJ/mol):

| isomer | relative enthalpy (kJ/mol) |
| --- | --- |
| CC(C)[C@@H]1CC[C@H]2C[C@@H](S)C[C@@](O)(C#N)[C@@H]2S1 | 25.1 |
| CC(C)[C@@H]1CC[C@H]2C[C@@H](S)C[C@](O)(C#N)[C@H]2S1 | 18.8 |
| CC(C)[C@@H]1CC[C@H]2C[C@@H](S)C[C@@](O)(C#N)[C@H]2S1 | 3.8 |
| CC(C)[C@@H]1CC[C@@H]2C[C@@H](S)C[C@](O)(C#N)[C@H]2S1 | 0.0 |

C8H14O2 (±0.8 kJ/mol):

| isomer | relative enthalpy (kJ/mol) |
| --- | --- |
| COC/C(=C/CO)C1CC1 | 6.5 |
| COC/C(=C\CO)C1CC1 | 0.0 |

C12H10N2 (±1 kJ/mol):

| isomer | relative enthalpy (kJ/mol) |
| --- | --- |
| N#C/C=C/C=C\C=C/c1ccncc1 | 23.8 |
| N#C/C=C/C=C/C=C\c1ccncc1 | 10.6 |
| N#C/C=C/C=C\C=C\c1ccncc1 | 7.0 |
| N#C/C=C/C=C/C=C/c1ccncc1 | 0.0 |

C6H5NO2 (±1.7 kJ/mol):

| isomer | relative enthalpy (kJ/mol) |
| --- | --- |
| C#CC[C@@H]1C=C1[N+](=O)[O-] | 749.1 |
| C#CN(O)c1ccco1 | 489.0 |
| C#Cc1cc(CO)no1 | 372.4 |
| C#CCN(C#C)C(=O)O | 357.7 |
| C#CC[C@@](O)(C#N)C=O | 293.4 |
| N#CC#CCCC(=O)O | 169.8 |
| N#CCc1ccc(O)o1 | 137.3 |
| N#C/C=C/C=C/C(=O)O | 99.2 |
| NC1=CC(=O)C=CC1=O | 85.7 |
| O=Cc1cccc(O)n1 | 39.5 |
| O=Cc1ccc(O)nc1 | 38.1 |
| O=C(O)c1ccncc1 | 0.0 |